Geometry and vibrations, computed (gas phase, Å, at the energy minimum):

**CCCNC(=O)OCC(F)(F)F, C6H10F3NO2**

Frequencies (harmonic, cm-1): 28, 33, 57, 70, 75, 121, 217, 235, 250, 285, 336, 345, 398, 472, 483, 527, 536, 588, 672, 698, 775, 792, 853, 860, 899, 958, 1007, 1016, 1098, 1120, 1174, 1194, 1210, 1223, 1247, 1298, 1315, 1325, 1346, 1388, 1405, 1429, 1440, 1487, 1490, 1493, 1507, 1514, 1570, 1813, 3030, 3044, 3060, 3074, 3100, 3120, 3123, 3126, 3166, 3652
Zero-point energy: 449.6 kJ/mol
Entropy at 298.15 K (vibrations below 60 cm^-1 counted as 60): 474.0 J/(mol K)
Rotational constants (GHz): 1.780, 0.469, 0.434

22
C6H10F3NO2
H -1.859 -0.286 2.641
H -1.211 2.444 0.118
F 2.131 -1.226 -3.663
C 1.943 -1.051 -2.352
H 0.279 -1.051 1.666
H -0.072 -1.724 -2.447
F 3.096 -1.325 -1.737
N -0.507 -0.724 1.134
C -0.393 2.290 0.820
C -1.466 0.181 1.738
H -2.284 0.283 1.028
H 1.128 -2.979 -2.011
O -1.267 -0.543 -1.011
F 1.673 0.237 -2.140
H 0.018 3.262 1.086
O 0.606 -1.731 -0.496
H 0.385 1.733 0.299
C 0.823 -1.946 -1.873
H -0.044 1.421 2.762
C -0.474 -0.942 -0.194
C -0.871 1.546 2.058
H -1.634 2.130 2.575

**CCCNC(=O)OCF, C5H10FNO2**

Frequencies (harmonic, cm-1): 44, 56, 72, 95, 111, 231, 250, 281, 341, 376, 452, 519, 621, 685, 754, 789, 863, 904, 956, 1054, 1070, 1088, 1140, 1174, 1197, 1198, 1255, 1300, 1324, 1339, 1354, 1419, 1422, 1458, 1486, 1501, 1509, 1516, 1517, 1564, 1816, 3037, 3040, 3061, 3084, 3108, 3108, 3121, 3124, 3183, 3662
Zero-point energy: 416.5 kJ/mol
Entropy at 298.15 K (vibrations below 60 cm^-1 counted as 60): 423.1 J/(mol K)
Rotational constants (GHz): 3.911, 0.681, 0.651

19
C5H10FNO2
H -3.819 -0.843 -2.291
C -1.085 -0.675 -0.641
C 2.453 0.828 1.782
H 2.186 -0.497 -0.630
H 1.416 1.756 0.133
O -1.953 -0.481 -1.689
H 3.414 0.739 1.276
F -3.774 0.579 -0.892
N 0.167 -0.371 -1.030
H 0.355 0.984 1.301
H 1.131 -1.247 0.563
H 0.270 0.085 -1.918
H 2.481 1.724 2.398
C 1.309 0.884 0.781
O -1.415 -1.086 0.443
H -3.440 -1.364 -0.593
C 1.257 -0.372 -0.074
H 2.345 -0.030 2.446
C -3.300 -0.615 -1.366

**CCCNC(=O)OCN(C)C, C7H16N2O2**

Frequencies (harmonic, cm-1): 29, 39, 60, 73, 101, 121, 213, 222, 240, 243, 266, 290, 344, 395, 424, 444, 473, 509, 629, 693, 774, 794, 855, 868, 884, 918, 973, 1036, 1066, 1078, 1099, 1115, 1125, 1164, 1178, 1193, 1253, 1265, 1294, 1325, 1352, 1382, 1386, 1403, 1412, 1424, 1447, 1468, 1483, 1486, 1494, 1500, 1507, 1509, 1514, 1516, 1530, 1556, 1779, 2977, 2987, 3033, 3044, 3056, 3080, 3085, 3086, 3098, 3109, 3119, 3121, 3123, 3142, 3168, 3668
Zero-point energy: 628.7 kJ/mol
Entropy at 298.15 K (vibrations below 60 cm^-1 counted as 60): 478.9 J/(mol K)
Rotational constants (GHz): 2.721, 0.472, 0.452

27
C7H16N2O2
H -4.678 1.285 -0.546
O 0.210 -0.931 0.580
H -0.589 2.319 -1.397
H 2.734 -0.058 -0.290
H 4.171 -0.427 0.678
H -2.441 2.124 0.225
C 1.091 -1.064 1.736
C -3.757 0.950 -1.021
C 2.616 -2.573 0.670
H 2.196 -2.534 -0.342
H 0.680 -1.910 2.281
C -1.340 1.539 -1.508
N -0.778 0.318 -0.964
H 1.019 -0.147 2.313
H -3.967 0.790 -2.080
H -1.504 1.376 -2.574
O 0.261 1.337 0.782
H -1.085 -0.576 -1.298
H -2.937 2.927 -1.253
C -2.639 1.964 -0.835
N 2.439 -1.328 1.396
C -0.074 0.333 0.191
H -3.493 -0.012 -0.581
H 3.680 -2.793 0.593
C 3.104 -0.219 0.732
H 2.135 -3.384 1.214
H 2.946 0.696 1.298

**CCCNC(=O)OCO, C5H11NO3**

Frequencies (harmonic, cm-1): 42, 56, 96, 123, 158, 230, 252, 308, 360, 389, 481, 499, 560, 615, 723, 784, 801, 861, 898, 963, 986, 1057, 1079, 1116, 1132, 1167, 1186, 1264, 1305, 1312, 1318, 1387, 1405, 1422, 1430, 1459, 1489, 1492, 1506, 1515, 1520, 1579, 1770, 3030, 3043, 3060, 3073, 3075, 3118, 3123, 3126, 3174, 3653, 3781
Zero-point energy: 450.7 kJ/mol
Entropy at 298.15 K (vibrations below 60 cm^-1 counted as 60): 415.2 J/(mol K)
Rotational constants (GHz): 3.214, 0.887, 0.797

20
C5H11NO3
O 2.215 2.271 -1.043
C 0.241 0.212 -1.065
O -0.370 1.260 -0.974
O 1.484 0.116 -1.588
H -0.460 -0.232 3.273
H 1.279 1.758 -2.798
C 1.987 1.372 -2.065
H -2.197 -1.511 2.026
H -2.045 -0.272 -0.138
H -1.976 -2.021 -0.334
H 0.400 0.104 1.775
C -1.446 -1.157 0.065
N -0.210 -0.996 -0.675
H -1.196 0.795 2.039
H 2.939 1.129 -2.521
C -1.227 -1.315 1.564
H -0.612 -2.200 1.745
C -0.584 -0.092 2.201
H 1.344 2.544 -0.734
H 0.434 -1.763 -0.751